**Binding of pairs of molecules, computed (gas phase, best geometry found, against the relaxed molecules far apart, from a machine-learned potential, ±0.1 kcal/mol)**

pair: binding energy (kcal/mol)
- CO[SiH2]Cl with C=O: 4.0
- BrC1=CCCC1 with Cc1ccccc1: 5.1
- CC[C@@H](C)C=O with c1cnc[nH]1: 7.9

13
CO[SiH2]Cl and C=O, binding energy 4.0 kcal/mol
C -1.4362 0.8489 0.7357
O -0.7545 -0.2224 0.0989
Si -0.3018 -0.1430 -1.4624
Cl -1.9915 0.1463 -2.6084
H -0.8555 1.7712 0.6773
H -1.5737 0.5829 1.7800
H -2.4116 1.0122 0.2783
H 0.2624 -1.4342 -1.8396
H 0.5446 1.0210 -1.7403
C 2.1276 -0.9012 1.0378
O 2.2504 -0.5460 -0.1096
H 1.1349 -0.9998 1.4963
H 3.0050 -1.1360 1.6561

25
CC[C@@H](C)C=O and c1cnc[nH]1, binding energy 7.9 kcal/mol
C -1.7695 -0.3011 -0.4665
C -0.8265 -0.7555 -1.5719
C 0.6046 -0.2388 -1.3981
C 1.5302 -0.8061 -2.4740
C 0.6094 1.2572 -1.5175
O 0.9726 2.0370 -0.6644
H -1.8457 0.7864 -0.4288
H -2.7713 -0.6957 -0.6248
H -1.4228 -0.6398 0.5098
H -0.7859 -1.8456 -1.6025
H -1.2014 -0.4346 -2.5486
H 0.9701 -0.5015 -0.4042
H 1.5000 -1.8941 -2.4552
H 1.2125 -0.4808 -3.4660
H 2.5610 -0.4882 -2.3254
H 0.2466 1.6432 -2.4897
C 0.8652 -0.1856 2.5401
C -0.1001 -0.5876 3.4228
N -1.1355 0.3180 3.4494
C -0.7899 1.2509 2.5913
N 0.4141 1.0013 2.0198
H 1.8102 -0.6125 2.2584
H -0.1055 -1.4653 4.0444
H -1.3709 2.1230 2.3470
H 0.8285 1.5158 1.2548